# Reaction energies (calculated, isolated molecules, 298.15 K, from a machine-learned potential, ±0.7 kcal/mol)

reaction                                                                               heat of reaction (kcal/mol)  Gibbs energy of reaction (kcal/mol)
C=Cc1cccc(C(C)(C)C)c1 + C = C=C + Cc1cccc(C(C)(C)C)c1                                  7.1                          5.6
C=Cc1cccc(C(C)(C)C)c1 + O[N+](=O)[O-] = C=Cc1ccc([N+](=O)[O-])c(C(C)(C)C)c1 + O        -23.9                        -22.4
C=Cc1cccc(C(C)(C)C)c1 + O = CC(O)c1cccc(C(C)(C)C)c1                                    -10.0                        1.4
C=Cc1cccc(C(C)(C)C)c1 + [H][H] = CCc1cccc(C(C)(C)C)c1                                  -28.1                        -19.5
C=Cc1cccc(C(C)(C)C)c1 + Br = CC(Br)c1cccc(C(C)(C)C)c1                                  -16.6                        -5.5
C=Cc1cccc(C(C)(C)C)c1 + Cl = CC(C)(C)c1cccc(CCCl)c1                                    -13.0                        -2.4
C=Cc1cccc(C(C)(C)C)c1 + Cl = CC(Cl)c1cccc(C(C)(C)C)c1                                  -14.4                        -3.4
C=Cc1cccc(C(C)(C)C)c1 + ClCl = C=Cc1cccc(C(C)(C)C)c1Cl + Cl                            -24.3                        -23.2
C=Cc1cccc(C2CC2)c1 + BrBr = BrCC(Br)c1cccc(C2CC2)c1                                    -26.8                        -15.0
C=Cc1cccc(C2CC2)c1 + O = OCCc1cccc(C2CC2)c1                                            -7.8                         3.7
C=Cc1cccc(C2CC2)c1 + ClCl = C=Cc1cc(Cl)cc(C2CC2)c1 + Cl                                -29.8                        -29.3
C=Cc1cccc(C2CC2)c1 + O = CC(O)c1cccc(C2CC2)c1                                          -9.9                         1.5
C=Cc1cccc(C2CC2)c1 + Cl = CC(Cl)c1cccc(C2CC2)c1                                        -14.4                        -3.5
C=Cc1cccc(C2CC2)c1 + Br = CC(Br)c1cccc(C2CC2)c1                                        -16.6                        -5.5
C=Cc1cccc(C2CC2)c1 + Br = BrCCc1cccc(C2CC2)c1                                          -15.3                        -4.7
C=Cc1cccc(C2CC2)c1 + ClCl = C=Cc1cccc(C2CC2Cl)c1 + Cl                                  -27.5                        -27.1
C=Cc1cccc(C=C)c1 + C=CC=C = C=Cc1cccc(C2CC=CCC2)c1                                     -37.5                        -22.6
C=Cc1cccc(C=C)c1 + O[N+](=O)[O-] = C=Cc1cccc(C=C)c1[N+](=O)[O-] + O                    -24.8                        -23.0
C=Cc1cccc(C=C)c1 + O[N+](=O)[O-] = C=Cc1cc(C=C)cc([N+](=O)[O-])c1 + O                  -30.6                        -28.8
C=Cc1cccc(C=C)c1 + Cl = C=Cc1cccc(C(C)Cl)c1                                            -14.2                        -3.3
C=Cc1cccc(C=C)c1 + ClCl = C=Cc1cc(Cl)cc(C=C)c1 + Cl                                    -29.5                        -28.6
C=Cc1cccc(C=C)c1 + C = C=C + C=Cc1cccc(C)c1                                            6.9                          5.5
C=Cc1cccc(C=C)c1 + BrBr = C=Cc1cccc(C(Br)CBr)c1                                        -26.6                        -14.9
C=Cc1cccc(C=C)c1 + ClCl = C=Cc1cccc(C=C)c1Cl + Cl                                      -27.8                        -26.8
C=Cc1cccc(C=CC)c1 + C=CC=C = CC=Cc1cccc(C2CC=CCC2)c1                                   -37.5                        -22.5
C=Cc1cccc(C=CC)c1 + O = C=Cc1cccc(C(O)CC)c1                                            -7.5                         4.1
C=Cc1cccc(C=CC)c1 + BrBr = C=Cc1cccc(C(Br)C(C)Br)c1                                    -26.3                        -14.1
C=Cc1cccc(C=CC)c1 + BrBr = CC=Cc1cccc(C(Br)CBr)c1                                      -26.7                        -14.9
C=Cc1cccc(C=CC)c1 + O[N+](=O)[O-] = C=Cc1cc(C=CC)cc([N+](=O)[O-])c1 + O                -30.9                        -29.5
C=Cc1cccc(C=CC)c1 + Br = CC=Cc1cccc(CCBr)c1                                            -15.2                        -4.7
C=Cc1cccc(C=CC)c1 + ClCl = C=Cc1cccc(C=CCCl)c1 + Cl                                    -27.5                        -26.8
C=Cc1cccc(C=CC)c1 + C = C=C + CC=Cc1cccc(C)c1                                          7.0                          5.5
C=Cc1cccc(C=CC=O)c1 + Br = C=Cc1cccc(C(Br)CC=O)c1                                      -10.1                        1.0
C=Cc1cccc(C=CC=O)c1 + Cl = C=Cc1cccc(CC(Cl)C=O)c1                                      -7.0                         3.8
C=Cc1cccc(C=CC=O)c1 + BrBr = C=Cc1cccc(C(Br)C(Br)C=O)c1                                -19.7                        -7.9
C=Cc1cccc(C=CC=O)c1 + C#N = C=Cc1cccc(C=CC(O)C#N)c1                                    -8.8                         2.3
C=Cc1cccc(C=CC=O)c1 + C = C=C + Cc1cccc(C=CC=O)c1                                      6.7                          5.2
C=Cc1cccc(C=CC=O)c1 + O = O=CC=Cc1cccc(CCO)c1                                          -7.4                         4.0
C=Cc1cccc(C=CC=O)c1 + ClCl = C=Cc1cccc(C=CC=O)c1Cl + Cl                                -27.3                        -26.2
C=Cc1cccc(C=CC=O)c1 + [H][H] = C=Cc1cccc(C=CCO)c1                                      -13.2                        -4.7
C=Cc1cccc(C=CCC#N)c1 + [H][H] = CCc1cccc(C=CCC#N)c1                                    -28.3                        -19.7
C=Cc1cccc(C=CCC#N)c1 + C = C#N + C=Cc1cccc(C=CCC)c1                                    9.1                          8.5
C=Cc1cccc(C=CCC#N)c1 + ClCl = C=Cc1cc(C=CCC#N)ccc1Cl + Cl                              -28.7                        -27.9
C=Cc1cccc(C=CCC#N)c1 + Cl = C=Cc1cccc(C(Cl)CCC#N)c1                                    -13.8                        -2.2
C=Cc1cccc(C=CCC#N)c1 + BrBr = N#CCC=Cc1cccc(C(Br)CBr)c1                                -26.4                        -14.4
C=Cc1cccc(C=CCC#N)c1 + C=CC=C = C=Cc1cccc(C2CC=CCC2CC#N)c1                             -40.2                        -24.5
C=Cc1cccc(C=CCC#N)c1 + ClCl = C=Cc1cccc(C=CCC#N)c1Cl + Cl                              -27.5                        -26.4
C=Cc1cccc(C=CCC#N)c1 + [H][H] = C=Cc1cccc(CCCC#N)c1                                    -28.4                        -19.1
C=Cc1cccc(C=CCN)c1 + C=CC=C = NCC=Cc1cccc(C2CC=CCC2)c1                                 -37.5                        -22.5
C=Cc1cccc(C=CCN)c1 + BrBr = C=Cc1cccc(C(Br)C(Br)CN)c1                                  -27.0                        -14.7
C=Cc1cccc(C=CCN)c1 + Br = NCC=Cc1cccc(CCBr)c1                                          -15.2                        -4.5
C=Cc1cccc(C=CCN)c1 + O[N+](=O)[O-] = C=Cc1ccc([N+](=O)[O-])c(C=CCN)c1 + O              -27.2                        -25.5
C=Cc1cccc(C=CCN)c1 + O[N+](=O)[O-] = C=Cc1cc(C=CCN)cc([N+](=O)[O-])c1 + O              -30.8                        -29.2
C=Cc1cccc(C=CCN)c1 + [H][H] = CCc1cccc(C=CCN)c1                                        -28.2                        -19.6
C=Cc1cccc(C=CCN)c1 + Br = CC(Br)c1cccc(C=CCN)c1                                        -16.5                        -5.3
C=Cc1cccc(C=CCN)c1 + [H][H] = C=Cc1cccc(CCCN)c1                                        -26.9                        -17.6
C=Cc1cccc(C=CCOC)c1 + O = C=Cc1cccc(C(O)CCOC)c1                                        -10.2                        1.8
C=Cc1cccc(C=CCOC)c1 + BrBr = C=Cc1cccc(C(Br)C(Br)COC)c1                                -26.6                        -14.4
C=Cc1cccc(C=CCOC)c1 + Cl = C=Cc1cccc(CC(Cl)COC)c1                                      -14.7                        -3.1
C=Cc1cccc(C=CCOC)c1 + BrBr = COCC=Cc1cccc(C(Br)CBr)c1                                  -26.5                        -14.5
C=Cc1cccc(C=CCOC)c1 + [H][H] = C=Cc1cccc(CCCOC)c1                                      -28.5                        -19.0
C=Cc1cccc(C=CCOC)c1 + C = C=C + COCC=Cc1cccc(C)c1                                      6.9                          5.4
C=Cc1cccc(C=CCOC)c1 + ClCl = C=Cc1cc(C=CCOC)ccc1Cl + Cl                                -28.9                        -28.2
C=Cc1cccc(C=CCOC)c1 + C = C=Cc1cccc(C=CC)c1 + COC                                      4.3                          2.5
C=Cc1cccc(C=COC(F)(F)F)c1 + Br = FC(F)(F)OC=Cc1cccc(CCBr)c1                            -15.2                        -4.3
C=Cc1cccc(C=COC(F)(F)F)c1 + BrBr = C=Cc1cccc(C(Br)C(Br)OC(F)(F)F)c1                    -22.9                        -10.9
C=Cc1cccc(C=COC(F)(F)F)c1 + ClCl = C=Cc1cccc(C=COC(F)(F)F)c1Cl + Cl                    -27.6                        -26.9
C=Cc1cccc(C=COC(F)(F)F)c1 + O[N+](=O)[O-] = C=Cc1cccc(C=COC(F)(F)F)c1[N+](=O)[O-] + O  -24.4                        -22.8
C=Cc1cccc(C=COC(F)(F)F)c1 + [H][H] = C=Cc1cccc(CCOC(F)(F)F)c1                          -28.1                        -19.8
C=Cc1cccc(C=COC(F)(F)F)c1 + C=CC=C = FC(F)(F)OC=Cc1cccc(C2CC=CCC2)c1                   -37.3                        -22.7
C=Cc1cccc(C=COC(F)(F)F)c1 + C = C=C + Cc1cccc(C=COC(F)(F)F)c1                          6.9                          5.4
C=Cc1cccc(C=COC(F)(F)F)c1 + C = C=COC(F)(F)F + C=Cc1cccc(C)c1                          6.0                          2.3
C=Cc1cccc(CC#N)c1 + Br = N#CCc1cccc(CCBr)c1                                            -15.0                        -4.4
C=Cc1cccc(CC#N)c1 + O = N#CCc1cccc(CCO)c1                                              -7.6                         3.8
C=Cc1cccc(CC#N)c1 + O = CC(O)c1cccc(CC#N)c1                                            -10.1                        1.3
C=Cc1cccc(CC#N)c1 + ClCl = C=Cc1cccc(C(Cl)C#N)c1 + Cl                                  -23.8                        -23.1
C=Cc1cccc(CC#N)c1 + Cl = N#CCc1cccc(CCCl)c1                                            -12.9                        -2.3
C=Cc1cccc(CC#N)c1 + BrBr = N#CCc1cccc(C(Br)CBr)c1                                      -26.2                        -14.3
C=Cc1cccc(CC#N)c1 + C=CC=C = N#CCc1cccc(C2CC=CCC2)c1                                   -38.2                        -23.2
C=Cc1cccc(CC#N)c1 + [H][H] = CCc1cccc(CC#N)c1                                          -29.0                        -20.3
C=Cc1cccc(CC(C)=O)c1 + O[N+](=O)[O-] = C=Cc1ccc([N+](=O)[O-])c(CC(C)=O)c1 + O          -29.5                        -27.5
C=Cc1cccc(CC(C)=O)c1 + O = CC(=O)Cc1cccc(CCO)c1                                        -8.1                         3.6
C=Cc1cccc(CC(C)=O)c1 + O = CC(=O)Cc1cccc(C(C)O)c1                                      -9.9                         1.5
C=Cc1cccc(CC(C)=O)c1 + ClCl = C=Cc1cc(CC(C)=O)ccc1Cl + Cl                              -28.7                        -27.9
C=Cc1cccc(CC(C)=O)c1 + C = C=Cc1cccc(C)c1 + CC(C)=O                                    2.2                          -0.8
C=Cc1cccc(CC(C)=O)c1 + [H][H] = CCc1cccc(CC(C)=O)c1                                    -28.4                        -19.8
C=Cc1cccc(CC(C)=O)c1 + CN = C=Cc1cccc(CC(C)=NC)c1 + O                                  -0.8                         0.4
C=Cc1cccc(CC(C)=O)c1 + [H][H] = C=Cc1cccc(CC(C)O)c1                                    -15.4                        -6.1
C=Cc1cccc(CO)c1 + Cl = OCc1cccc(CCCl)c1                                                -12.9                        -2.4
C=Cc1cccc(CO)c1 + Br = OCc1cccc(CCBr)c1                                                -15.1                        -4.6
C=Cc1cccc(CO)c1 + C = C=Cc1cccc(C)c1 + CO                                              4.6                          2.2
C=Cc1cccc(CO)c1 + O[N+](=O)[O-] = C=Cc1cc(CO)cc([N+](=O)[O-])c1 + O                    -30.5                        -29.1
C=Cc1cccc(CO)c1 + O[N+](=O)[O-] = C=Cc1cc(CO)ccc1[N+](=O)[O-] + O                      -26.9                        -25.0
C=Cc1cccc(CO)c1 + ClCl = C=Cc1cccc(C(O)Cl)c1 + Cl                                      -33.0                        -32.0
C=Cc1cccc(CO)c1 + C = C=C + Cc1cccc(CO)c1                                              6.9                          5.4
C=Cc1cccc(CO)c1 + ClCl = C=Cc1cc(Cl)cc(CO)c1 + Cl                                      -28.9                        -28.5